Computed geometry (gas phase, Å, at the energy minimum):

COc1ccc(CC(=O)C(=O)CCC(=O)O)cc1, C13H14O5:

32
COc1ccc(CC(=O)C(=O)CCC(=O)O)cc1 C13H14O5
C 2.699 1.887 -0.476
H 3.321 2.713 -0.827
H -2.317 -4.359 2.380
C -1.415 0.820 -0.505
H 4.312 0.492 -0.133
H -1.441 -2.917 2.934
C -1.266 -0.297 -1.330
H 3.683 0.449 -1.771
C -1.163 2.219 -1.018
H -3.171 -2.808 2.525
C 2.550 -0.642 -0.387
C -1.719 0.615 0.835
C -1.428 -1.578 -0.831
H -1.315 -2.445 -1.465
O 1.254 1.466 -2.339
O 1.538 -0.324 0.448
C 3.400 0.559 -0.727
C -1.885 -0.667 1.357
C 0.210 2.648 -0.564
H -1.003 -0.160 -2.370
H -2.125 -0.787 2.402
C -2.224 -3.284 2.269
H -1.202 2.230 -2.106
H -1.821 1.467 1.496
H 0.985 -1.112 0.545
O 2.735 -1.756 -0.796
H 2.508 2.055 0.580
O 0.420 3.478 0.292
H -1.883 2.928 -0.614
O -1.889 -3.061 0.912
C 1.395 1.940 -1.233
C -1.743 -1.770 0.517

Rotational constants (GHz): 0.618, 0.322, 0.254

CP(C)CC(=O)C(=O)CC(=O)O, C7H11O4P:

23
CP(C)CC(=O)C(=O)CC(=O)O C7H11O4P
H -0.420 -2.526 -1.877
H -1.066 2.213 -1.640
C 1.358 2.145 0.308
C -1.202 1.527 -0.806
H -0.977 -3.146 -0.313
H 1.921 2.560 1.145
O 1.769 -3.116 -0.873
O 1.293 -1.516 0.622
H -0.105 0.153 1.777
C -0.596 0.219 -1.156
P -0.425 2.356 0.681
H -1.692 0.876 2.132
C 0.946 -2.246 -0.271
C -0.456 -2.328 -0.807
C -1.210 -1.046 -0.538
O 0.355 0.076 -1.900
H -0.241 1.502 2.914
H 1.648 1.103 0.171
C -0.633 1.082 1.988
H 2.634 -3.011 -0.456
O -2.255 -1.005 0.063
H 1.616 2.710 -0.586
H -2.261 1.417 -0.579

Rotational constants (GHz): 1.251, 0.570, 0.519

CP(C)CC(=O)C(=O)COC(F)(F)F, C7H10F3O3P:

24
CP(C)CC(=O)C(=O)COC(F)(F)F C7H10F3O3P
F 2.786 -0.301 -3.787
H 1.717 -1.321 -0.340
F 0.909 -0.502 -2.739
C -1.938 0.215 -0.631
O 1.008 1.716 -0.734
C -2.402 -0.705 1.970
H -0.466 2.452 1.126
C 0.457 0.541 1.284
H -1.594 1.014 -1.285
C -0.634 1.491 1.607
P -2.310 0.874 1.045
O 2.808 -0.105 -1.640
H -0.706 1.615 2.687
C 2.196 -0.344 -0.381
H -3.274 -1.252 1.612
H -2.542 -0.502 3.030
O 0.785 -0.410 1.968
H -2.868 -0.181 -1.038
H 2.988 -0.343 0.364
H -1.201 -0.591 -0.631
H -1.514 -1.325 1.843
C 1.196 0.748 -0.045
C 2.226 -0.728 -2.675
F 2.375 -2.057 -2.610

Rotational constants (GHz): 1.181, 0.309, 0.294